**Vibrations, calculated (gas phase, harmonic)**

O=C(C(=O)[N+](=O)[O-])C(F)F, C3HF2NO4:

Vibrational wavenumbers, cm⁻¹: 38, 53, 87, 136, 162, 262, 307, 351, 394, 457, 512, 562, 625, 708, 814, 855, 996, 1117, 1144, 1210, 1352, 1373, 1393, 1641, 1815, 1903, 3132
Zero-point energy: 33.5 kcal/mol
Entropy at 298.15 K (vibrations below 60 cm^-1 counted as 60): 405.8 J/(mol K)
Rotational constants (GHz): 2.228, 1.008, 0.896

C#CC[C@H](F)OC(F)(F)F, C5H4F4O:

Vibrational wavenumbers, cm⁻¹: 26, 56, 100, 144, 189, 290, 329, 350, 442, 459, 495, 554, 616, 657, 667, 673, 698, 850, 966, 981, 1084, 1088, 1158, 1220, 1240, 1288, 1320, 1328, 1409, 1449, 1474, 2189, 3070, 3109, 3126, 3464
Zero-point energy: 55.1 kcal/mol
Entropy at 298.15 K (vibrations below 60 cm^-1 counted as 60): 407.9 J/(mol K)
Rotational constants (GHz): 1.922, 0.969, 0.740